# Bond dissociation enthalpies (computed, isolated molecules, 298.15 K, some bonds left out, machine-learned potential, ±0.5 kcal/mol)

## COC(CCC#N)(OC)SC

bond  radicals formed                            bond dissociation enthalpy (kcal/mol)
C-C   [CH2]CC(OC)(OC)SC + [C]#N                  119.7
C-H   COC([CH]CC#N)(OC)SC + hydrogen atom, [H]   100.0
C-H   [CH2]OC(CCC#N)(OC)SC + hydrogen atom, [H]  96.9
C-H   [CH2]SC(CCC#N)(OC)OC + hydrogen atom, [H]  93.8
C-H   COC(C[CH]C#N)(OC)SC + hydrogen atom, [H]   92.6
C-C   CO[C](OC)SC + [CH2]CC#N                    85.5
C-C   [CH2]C(OC)(OC)SC + [CH2]C#N                84.2
C-O   methoxy radical, C[O] + CO[C](CCC#N)SC     83.6
C-S   COC([S])(CCC#N)OC + methyl radical, [CH3]  75.2
C-S   CO[C](CCC#N)OC + C[S]                      68.4

## CC(C)CC(O)=C[Si](C)(C)C

bond  radicals formed                                     bond dissociation enthalpy (kcal/mol)
C-O   CC(C)C[C]=C[Si](C)(C)C + hydroxyl radical, [OH]     108.1
C-Si  [CH]=C(O)CC(C)C + C[Si](C)C                         105.1
C-H   CC(C)CC(O)=[C][Si](C)(C)C + hydrogen atom, [H]      103.8
C-H   [CH2]C(C)CC(O)=C[Si](C)(C)C + hydrogen atom, [H]    101.8
C-H   [CH2][Si](C)(C)C=C(O)CC(C)C + hydrogen atom, [H]    101.4
C-H   C[C](C)CC(O)=C[Si](C)(C)C + hydrogen atom, [H]      96.4
C-Si  CC(C)CC(O)=C[Si](C)C + methyl radical, [CH3]        91.0
C-C   methyl radical, [CH3] + C[CH]CC(O)=C[Si](C)(C)C     88.4
C-H   CC(C)[CH]C(O)=C[Si](C)(C)C + hydrogen atom, [H]     88.0
O-H   CC(C)CC([O])=C[Si](C)(C)C + hydrogen atom, [H]      83.5
C-C   isopropyl radical, C[CH]C + [CH2]C(O)=C[Si](C)(C)C  75.3

## NCC(=O)Nc1cccc(C=O)c1

bond  radicals formed                                  bond dissociation enthalpy (kcal/mol)
C-H   NCC(=O)Nc1[c]c(C=O)ccc1 + hydrogen atom, [H]     114.3
C-H   NCC(=O)Nc1cc[c]c(C=O)c1 + hydrogen atom, [H]     114.1
C-H   NCC(=O)Nc1[c]ccc(C=O)c1 + hydrogen atom, [H]     113.6
C-N   [NH]C(=O)CN + O=Cc1c[c]ccc1                      113.2
C-H   NCC(=O)Nc1c[c]cc(C=O)c1 + hydrogen atom, [H]     112.9
N-H   [NH]CC(=O)Nc1cccc(C=O)c1 + hydrogen atom, [H]    100.1
N-H   NCC(=O)[N]c1cccc(C=O)c1 + hydrogen atom, [H]     100.1
C-C   NCC(=O)Nc1c[c]ccc1 + formyl radical, [CH]=O      99.5
C-H   NCC(=O)Nc1cccc([C]=O)c1 + hydrogen atom, [H]     91.2
C-H   N[CH]C(=O)Nc1cccc(C=O)c1 + hydrogen atom, [H]    87.9
C-N   NC[C]=O + [NH]c1cccc(C=O)c1                      86.4
C-N   amino radical, [NH2] + [CH2]C(=O)Nc1cccc(C=O)c1  85.2
C-C   [CH2]N + O=[C]Nc1cccc(C=O)c1                     83.6

## CC(=O)ON1CCC(Cc2ccccc2)C1

bond  radicals formed                                     bond dissociation enthalpy (kcal/mol)
C-H   CC(=O)ON1CCC(Cc2cc[c]cc2)C1 + hydrogen atom, [H]    112.8
C-H   CC(=O)ON1CCC(Cc2c[c]ccc2)C1 + hydrogen atom, [H]    112.4
C-H   CC(=O)ON1CCC(Cc2[c]cccc2)C1 + hydrogen atom, [H]    112.2
C-C   [CH2]C1CCN(OC(C)=O)C1 + phenyl radical, [c]1ccccc1  104.0
C-H   [CH2]C(=O)ON1CCC(Cc2ccccc2)C1 + hydrogen atom, [H]  98.3
C-H   CC(=O)ON1C[CH]C(Cc2ccccc2)C1 + hydrogen atom, [H]   98.1
C-H   CC(=O)ON1CC[C](Cc2ccccc2)C1 + hydrogen atom, [H]    96.9
C-H   CC(=O)ON1[CH]CC(Cc2ccccc2)C1 + hydrogen atom, [H]   93.2
C-H   CC(=O)ON1[CH]C(Cc2ccccc2)CC1 + hydrogen atom, [H]   92.9
C-C   methyl radical, [CH3] + O=[C]ON1CCC(Cc2ccccc2)C1    92.3
C-H   CC(=O)ON1CCC([CH]c2ccccc2)C1 + hydrogen atom, [H]   89.1
C-C   CC(=O)ON1C[CH]CC1 + benzyl radical, [CH2]c1ccccc1   76.3
C-O   acetyl radical, C[C]=O + [O]N1CCC(Cc2ccccc2)C1      64.7
N-O   CC([O])=O + c1ccc(CC2CC[N]C2)cc1                    51.8